**Computed tautomers (gas phase, 298.15 K, from a machine-learned potential, ±0.5 kcal/mol)**

tautomer A: tautomer B; ΔH (A to B) (kcal/mol); ΔG (A to B) (kcal/mol)
O=C(O)C=C(O)C(=O)c1ccc([N+](=O)[O-])cc1: O=C(O)CC(=O)C(=O)c1ccc([N+](=O)[O-])cc1; 1.5; 0.3
O=C(C=C(O)O)C(=O)c1ccc([N+](=O)[O-])cc1: O=C(O)CC(=O)C(=O)c1ccc([N+](=O)[O-])cc1; -5.2; -6.4
C=C(O)OCCCS(C)(=O)=O: CC(=O)OCCCS(C)(=O)=O; -24.8; -25.9
COC(O)=CSCCl: COC(=O)CSCCl; -23.3; -23.4
OB(O)CC(O)=Cc1ccco1: OB(O)C=C(O)Cc1ccco1; 2.1; 1.8
O=C(CB(O)O)Cc1ccco1: OB(O)C=C(O)Cc1ccco1; 7.2; 7.6
OCCN=C(O)NCCO: O=C(NCCO)NCCO; -12.5; -13.0
COc1ccc(C2OC2C(=N)O)cc1: COc1ccc(C2OC2C(N)=O)cc1; -12.5; -12.7
COc1ccc(C2OC2=C(N)O)cc1: COc1ccc(C2OC2C(N)=O)cc1; -38.9; -38.4
NC(N)=C(O)NCS: NC(N)C(=O)NCS; -24.2; -24.2
N=C(N)C(O)NCS: NC(N)C(=O)NCS; -11.6; -12.1
NC(N)C(O)=NCS: NC(N)C(=O)NCS; -13.5; -13.8
C#CCC=CC1=CC=CC(=S)C1: C#CCC=Cc1cccc(S)c1; -21.3; -21.7